Enthalpies of isomers, computed (gas phase, 298.15 K):

**C7H6N4 (±0.2 kcal/mol)**

isomer,enthalpy above the lowest of these (kcal/mol)
[N-]=[N+]=N/C=C/c1ccncc1,0.0
[N-]=[N+]=N/C=C\c1ccncc1,0.2

**C14H16BrN5O3S (±0.3 kcal/mol)**

isomer,enthalpy above the lowest of these (kcal/mol)
Cc1csnc1[C@@](Br)(/N=N/[C@H]1CCCC[C@@H]1C(=O)O)c1ncon1,0.0
Cc1csnc1[C@@](Br)(/N=N/[C@H]1CCCC[C@H]1C(=O)O)c1ncon1,0.8

**C7H12NO2P (±0.5 kcal/mol)**

isomer,enthalpy above the lowest of these (kcal/mol)
CP(C)/C=C\[C@@H](C=O)C(N)=O,0.0
CP(C)[C@@H](O)CC(=O)CC#N,4.1

**C8H14F3NO (±0.2 kcal/mol)**

isomer,enthalpy above the lowest of these (kcal/mol)
CN[C@H]1[C@H](C(F)(F)F)COC[C@@H]1C,0.0
CN[C@@H]1[C@@H](C)COC[C@@H]1C(F)(F)F,1.3
CN[C@@H]1[C@H](C)COC[C@H]1C(F)(F)F,1.4
CN[C@@H]1[C@H](C(F)(F)F)COC[C@@H]1C,1.5

**C7H10O3 (±0.2 kcal/mol)**

isomer,enthalpy above the lowest of these (kcal/mol)
C=C[C@@H](O/C=C\O)[C@@H]1CO1,0.0
C=C[C@@H](O/C=C\O)[C@H]1CO1,1.8
C=C[C@@H](O/C=C/O)[C@H]1CO1,6.1
C=C[C@@H](O/C=C/O)[C@@H]1CO1,6.6

**C8H9FOS (±0.2 kcal/mol)**

isomer,enthalpy above the lowest of these (kcal/mol)
O/C(=C\c1cccs1)CCF,0.0
O/C(=C/c1cccs1)CCF,1.8

**C5H8FN (±0.17 kcal/mol)**

isomer,enthalpy above the lowest of these (kcal/mol)
FC/N=C/C1CC1,0.0
FC/N=C\C1CC1,4.3

**C5H4ClN (±0.3 kcal/mol)**

isomer	enthalpy above the lowest of these (kcal/mol)
2-chloropyridine, Clc1ccccn1	0.0
3-chloropyridine, Clc1cccnc1	2.3